# Computed deprotonation enthalpies (isolated molecules, 298.15 K, from a machine-learned potential, ±0.5 kcal/mol)

## O=[N+]([O-])c1cc(O)no1

ion formed: atom; deprotonation enthalpy (kcal/mol)
O=[N+]([O-])c1cc([O-])no1: O; 326.5

## Cc1ccc(CC(=O)ON=CC(F)(F)F)cc1

Cc1ccc([CH-]C(=O)ON=CC(F)(F)F)cc1: C; 341.4

## C=CC=C(C(N)=O)C(=O)S(C)=O

C=CC=C(C([NH-])=O)C(=O)S(C)=O: N; 344.7
C=CC=C(C(N)=O)C(=O)S([CH2-])=O: C; 356.2

## CC1CCCC(Cc2cccc(O)n2)C(S)C1

CC1CCCC(Cc2cccc([O-])n2)C(S)C1: O; 341.8
CC1CCCC(Cc2cccc(O)n2)C([S-])C1: S; 348.4

## CN(CCO)C(=O)CS(C)(=O)=O

CN(CCO)C(=O)[CH-]S(C)(=O)=O: C; 344.7
[CH2-]S(=O)(=O)CC(=O)N(C)CCO: C; 357.2
CN(CC[O-])C(=O)CS(C)(=O)=O: O; 358.5

## CC(=O)Oc1cc(C#N)no1

[CH2-]C(=O)Oc1cc(C#N)no1: C; 341.3

## NC1CCC(C(=O)O)C1

NC1CCC(C(=O)[O-])C1: O; 341.0
NC1CC[C-](C(=O)O)C1: C; 367.7

## COc1ccc(COOC(C)=O)cc1

[CH2-]C(=O)OOCc1ccc(OC)cc1: C; 363.6